**Computed isomers (gas phase, 298.15 K)**

C11H19NO3S (±3 kJ/mol):

{"isomer": "C=C[C@@]1(C(=O)OC)CCCCC[C@H](NO)S1", "delta_h_relative_to_the_lowest_isomer_listed_kj_per_mol": 0.0}
{"isomer": "O=S(=O)(C1CCC1)[C@@H]1CCCC[C@H]1/C=N/O", "delta_h_relative_to_the_lowest_isomer_listed_kj_per_mol": 10.1}

C12H14N4O5S (±4 kJ/mol):

{"isomer": "N[C@@](CCO)(CC(=O)c1ncc(C(=O)O)[nH]1)c1cc(O)sn1", "delta_h_relative_to_the_lowest_isomer_listed_kj_per_mol": 0.0}
{"isomer": "COC(=O)c1cc(OCc2[nH]ccc2S(N)(=O)=O)cc(N)n1", "delta_h_relative_to_the_lowest_isomer_listed_kj_per_mol": 52.0}
{"isomer": "COC(=O)[C@@H]1CC[C@](C#N)(NS(=O)(=O)c2cc(O)ncn2)C1", "delta_h_relative_to_the_lowest_isomer_listed_kj_per_mol": 66.7}
{"isomer": "CC(=O)c1c(CO)ncnc1OCc1ncc(S(C)(=O)=O)[nH]1", "delta_h_relative_to_the_lowest_isomer_listed_kj_per_mol": 105.2}
{"isomer": "COC#C[C@@]1(C(=O)O)[C@H]2SCN[C@]21NCc1nc(OC)no1", "delta_h_relative_to_the_lowest_isomer_listed_kj_per_mol": 488.6}

C15H28O2 (±1.1 kJ/mol):

{"isomer": "CC(C)[C@@H]1COC[C@@H]1OCC1CCCCCC1", "delta_h_relative_to_the_lowest_isomer_listed_kj_per_mol": 0.0}
{"isomer": "CC(C)[C@@H]1COC[C@H]1OCC1CCCCCC1", "delta_h_relative_to_the_lowest_isomer_listed_kj_per_mol": 4.2}

C5H6N2O3 (±0.8 kJ/mol):

{"isomer": "CC#C/C(C[N+](=O)[O-])=N\\O", "delta_h_relative_to_the_lowest_isomer_listed_kj_per_mol": 0.0}
{"isomer": "CC#C/C(C[N+](=O)[O-])=N/O", "delta_h_relative_to_the_lowest_isomer_listed_kj_per_mol": 5.3}

C16H20N4OS (±1.3 kJ/mol):

{"isomer": "O[C@@H](c1cnc2nccnc2c1)[C@H]1CCS[C@@H]2CCNC[C@@H]12", "delta_h_relative_to_the_lowest_isomer_listed_kj_per_mol": 0.0}
{"isomer": "O[C@@H](c1cnc2nccnc2c1)[C@@H]1CCS[C@H]2CCNC[C@H]12", "delta_h_relative_to_the_lowest_isomer_listed_kj_per_mol": 0.2}
{"isomer": "O[C@@H](c1cnc2nccnc2c1)[C@@H]1CCS[C@@H]2CCNC[C@H]12", "delta_h_relative_to_the_lowest_isomer_listed_kj_per_mol": 1.2}
{"isomer": "O[C@@H](c1cnc2nccnc2c1)[C@@H]1CCS[C@H]2CCNC[C@@H]12", "delta_h_relative_to_the_lowest_isomer_listed_kj_per_mol": 1.6}

C5H9NO3S (±0.8 kJ/mol):

{"isomer": "CC(=O)/C(C[S@@](C)=O)=N/O", "delta_h_relative_to_the_lowest_isomer_listed_kj_per_mol": 0.0}
{"isomer": "CC(=O)/C(C[S@@](C)=O)=N\\O", "delta_h_relative_to_the_lowest_isomer_listed_kj_per_mol": 21.6}

C9H10ClN (±0.9 kJ/mol):

{"isomer": "Nc1ccc(C/C=C\\Cl)cc1", "delta_h_relative_to_the_lowest_isomer_listed_kj_per_mol": 0.0}
{"isomer": "Nc1ccc(C/C=C/Cl)cc1", "delta_h_relative_to_the_lowest_isomer_listed_kj_per_mol": 1.1}

C3H7NOS (±0.7 kJ/mol):

{"isomer": "CS[N@@]1C[C@@H]1O", "delta_h_relative_to_the_lowest_isomer_listed_kj_per_mol": 0.0}
{"isomer": "CS[N@@]1C[C@H]1O", "delta_h_relative_to_the_lowest_isomer_listed_kj_per_mol": 0.2}